Calculated bond strengths (gas phase, 298.15 K, some bonds left out, ±0.02 eV)

N#Cc1ccc(COCOC[SiH3])cc1:

bond: radicals formed | bond dissociation enthalpy (eV)
C-C: [C]#N + [SiH3]COCOCc1cc[c]cc1 | 5.799
C-H: N#Cc1[c]cc(COCOC[SiH3])cc1 + [H] (hydrogen atom) | 4.935
C-H: N#Cc1c[c]c(COCOC[SiH3])cc1 + [H] (hydrogen atom) | 4.922
C-C: N#Cc1cc[c]cc1 + [CH2]OCOC[SiH3] | 4.360
C-H: N#Cc1ccc(CO[CH]OC[SiH3])cc1 + [H] (hydrogen atom) | 4.237
Si-H: N#Cc1ccc(COCOC[SiH2])cc1 + [H] (hydrogen atom) | 4.008
C-H: N#Cc1ccc(COCO[CH][SiH3])cc1 + [H] (hydrogen atom) | 3.954
C-O: N#Cc1ccc(C[O])cc1 + [CH2]OC[SiH3] | 3.884
C-O: [CH2]OCc1ccc(C#N)cc1 + [O]C[SiH3] | 3.575
C-H: N#Cc1ccc([CH]OCOC[SiH3])cc1 + [H] (hydrogen atom) | 3.560
C-Si: [CH2]OCOCc1ccc(C#N)cc1 + [SiH3] | 3.464
C-O: N#Cc1ccc(COC[O])cc1 + [CH2][SiH3] | 3.411
C-O: [CH2]c1ccc(C#N)cc1 + [O]COC[SiH3] | 3.112

O=S(=O)(O)OCC=CCCl:

O-H: [O]S(=O)(=O)OCC=CCCl + [H] (hydrogen atom) | 4.808
C-H: O=S(=O)(O)OCC=[C]CCl + [H] (hydrogen atom) | 4.791
C-H: O=S(=O)(O)OC[C]=CCCl + [H] (hydrogen atom) | 4.787
C-C: [CH2]OS(=O)(=O)O + [CH]=CCCl | 4.534
C-C: [CH]=CCOS(=O)(=O)O + [CH2]Cl | 4.404
O-S: O=[S](=O)OCC=CCCl + [OH] (hydroxyl radical) | 4.098
C-H: O=S(=O)(O)O[CH]C=CCCl + [H] (hydrogen atom) | 3.755
C-H: O=S(=O)(O)OCC=C[CH]Cl + [H] (hydrogen atom) | 3.755
O-S: O=[S](=O)O + [O]CC=CCCl | 3.748
C-O: [O]S(=O)(=O)O + [CH2]C=CCCl | 3.300
C-Cl: [CH2]C=CCOS(=O)(=O)O + [Cl] (chlorine atom) | 3.044

O=[N+]([O-])C1CCCC(O)O1:

O-H: [O]C1CCCC([N+](=O)[O-])O1 + [H] (hydrogen atom) | 4.590
C-H: O=[N+]([O-])C1CC[CH]C(O)O1 + [H] (hydrogen atom) | 4.417
C-O: O=[N+]([O-])C1CCC[CH]O1 + [OH] (hydroxyl radical) | 4.354
C-H: O=[N+]([O-])C1C[CH]CC(O)O1 + [H] (hydrogen atom) | 4.327
C-H: O=[N+]([O-])C1CCC[C](O)O1 + [H] (hydrogen atom) | 4.145
C-N: O=[N+][O-] + OC1CCC[CH]O1 | 2.602

CC(=O)NN1CCC(S(C)(=O)=O)CC1:

C-H: [CH2]S(=O)(=O)C1CCN(NC(C)=O)CC1 + [H] (hydrogen atom) | 4.521
C-H: CC(=O)NN1C[CH]C(S(C)(=O)=O)CC1 + [H] (hydrogen atom) | 4.358
C-H: [CH2]C(=O)NN1CCC(S(C)(=O)=O)CC1 + [H] (hydrogen atom) | 4.280
C-H: CC(=O)NN1CC[C](S(C)(=O)=O)CC1 + [H] (hydrogen atom) | 4.244
C-H: CC(=O)NN1[CH]CC(S(C)(=O)=O)CC1 + [H] (hydrogen atom) | 4.104
C-C: [CH3] (methyl radical) + CS(=O)(=O)C1CCN(N[C]=O)CC1 | 3.785
C-N: C[C]=O (acetyl radical) + CS(=O)(=O)C1CCN([NH])CC1 | 3.304
N-N: CC([NH])=O + CS(=O)(=O)C1CC[N]CC1 | 3.149
C-S: CC(=O)NN1CC[CH]CC1 + C[S](=O)=O | 3.100
C-S: CC(=O)NN1CCC([S](=O)=O)CC1 + [CH3] (methyl radical) | 3.088

NCc1ncccc1C(N)=O:

N-H: [NH]C(=O)c1cccnc1CN + [H] (hydrogen atom) | 4.990
C-H: NCc1ncc[c]c1C(N)=O + [H] (hydrogen atom) | 4.944
C-H: NCc1nc[c]cc1C(N)=O + [H] (hydrogen atom) | 4.925
C-H: NCc1n[c]ccc1C(N)=O + [H] (hydrogen atom) | 4.663
C-C: NCc1[c]cccn1 + N[C]=O | 4.460
N-H: [NH]Cc1ncccc1C(N)=O + [H] (hydrogen atom) | 4.415
C-N: NCc1ncccc1[C]=O + [NH2] (amino radical) | 4.406
C-C: [CH2]N + NC(=O)c1[c]nccc1 | 3.986
C-N: [NH2] (amino radical) + [CH2]c1ncccc1C(N)=O | 3.435
C-H: N[CH]c1ncccc1C(N)=O + [H] (hydrogen atom) | 3.416

CC(=O)c1ncc(CN)cn1:

C-H: CC(=O)c1n[c]c(CN)cn1 + [H] (hydrogen atom) | 4.582
N-H: CC(=O)c1ncc(C[NH])cn1 + [H] (hydrogen atom) | 4.356
C-C: CC(=O)c1nc[c]cn1 + [CH2]N | 4.235
C-H: [CH2]C(=O)c1ncc(CN)cn1 + [H] (hydrogen atom) | 4.139
C-C: C[C]=O (acetyl radical) + NCc1cn[c]nc1 | 3.957
C-C: [CH3] (methyl radical) + NCc1cnc([C]=O)nc1 | 3.744
C-H: CC(=O)c1ncc([CH]N)cn1 + [H] (hydrogen atom) | 3.392
C-N: [CH2]c1cnc(C(C)=O)nc1 + [NH2] (amino radical) | 3.164

C=Cc1ccc(-c2ccccc2)nn1:

C-C: C=Cc1cc[c]nn1 + [c]1ccccc1 (phenyl radical) | 5.030
C-C: [CH]=C (vinyl radical) + [c]1ccc(-c2ccccc2)nn1 | 4.950
C-H: C=Cc1ccc(-c2cc[c]cc2)nn1 + [H] (hydrogen atom) | 4.895
C-H: C=Cc1ccc(-c2c[c]ccc2)nn1 + [H] (hydrogen atom) | 4.887
C-H: C=Cc1ccc(-c2[c]cccc2)nn1 + [H] (hydrogen atom) | 4.830
C-H: [CH]=Cc1ccc(-c2ccccc2)nn1 + [H] (hydrogen atom) | 4.803
C-H: C=Cc1[c]cc(-c2ccccc2)nn1 + [H] (hydrogen atom) | 4.776
C-H: C=Cc1c[c]c(-c2ccccc2)nn1 + [H] (hydrogen atom) | 4.763
C-H: C=[C]c1ccc(-c2ccccc2)nn1 + [H] (hydrogen atom) | 4.582

CC(=O)NCC#COC(C)=O:

C-C: [CH2]NC(C)=O + [C]#COC(C)=O | 4.916
C-O: [C]#CCNC(C)=O + CC([O])=O | 4.776
N-H: CC(=O)[N]CC#COC(C)=O + [H] (hydrogen atom) | 4.707
C-H: [CH2]C(=O)NCC#COC(C)=O + [H] (hydrogen atom) | 4.272
C-H: [CH2]C(=O)OC#CCNC(C)=O + [H] (hydrogen atom) | 4.264
C-C: CC(=O)NCC#CO[C]=O + [CH3] (methyl radical) | 4.215
C-N: C[C]=O (acetyl radical) + CC(=O)OC#CC[NH] | 4.190
C-C: [CH3] (methyl radical) + CC(=O)OC#CCN[C]=O | 3.844
C-N: CC([NH])=O + [CH2]C#COC(C)=O | 3.602
C-H: CC(=O)N[CH]C#COC(C)=O + [H] (hydrogen atom) | 3.592
C-O: CC(=O)NCC#C[O] + C[C]=O (acetyl radical) | 2.534